## Computed conformers (gas phase, atoms numbered as in the SMILES, hydrogens last, ±0.1 kcal/mol)

### N#CC[C@H]1CC[C@H](c2ccncc2)C1=O

conformer: shape, ΔE (kcal/mol)
1: C2-C3-C4-C5 -55°; C6-C7-C8-C9 1°, 0.00
2: C2-C3-C4-C5 65°; C6-C7-C8-C9 5°, 0.24
3: C2-C3-C4-C5 64°; C6-C7-C8-C9 -64°, 0.39
4: C2-C3-C4-C5 67°; C6-C7-C8-C9 180°, 1.86
5: C2-C3-C4-C5 -49°; C6-C7-C8-C9 -122°, 2.01

### N#CC[C@H]1CC[C@@H](c2ccncc2)C1=O

1: C2-C3-C4-C5 -54°; C6-C7-C8-C9 -119°, 0.00
2: C2-C3-C4-C5 64°; C6-C7-C8-C9 -176°, 0.18
3: C2-C3-C4-C5 -51°; C6-C7-C8-C9 -166°, 0.60
4: C2-C3-C4-C5 -53°; C6-C7-C8-C9 -73°, 0.63
5: C2-C3-C4-C5 65°; C6-C7-C8-C9 -62°, 1.03

### C=C(/C=C/Br)c1ccc(F)cc1

1: C1-C2-C3-C4 -180°; C1-C2-C6-C7 -90°, 0.00
2: C1-C2-C3-C4 -42°; C1-C2-C6-C7 -32°, 0.70

### C=C(/C=C\Br)c1ccc(F)cc1

1: C1-C2-C3-C4 50°; C1-C2-C6-C7 -147°, 0.00
2: C1-C2-C3-C4 179°; C1-C2-C6-C7 -89°, 1.22

### OB(O)c1cc(C(F)(F)F)c2ncc(O)nc2n1

1: H19-O1-B2-O3 0°; O1-B2-O3-H20 0°; O1-B2-C4-C5 1°; C5-C6-C7-F8 -119°; C13-C14-O15-H23 180°, 0.00
2: H19-O1-B2-O3 0°; O1-B2-O3-H20 0°; O1-B2-C4-C5 177°; C5-C6-C7-F8 120°; C13-C14-O15-H23 0°, 5.63

### C[C@H](c1ccc(S(N)(=O)=O)cc1)c1cnncn1

1: C1-C2-C3-C4 -64°; C5-C6-S7-N8 -86°; C6-S7-N8-H25 118°; C1-C2-C13-C14 -143°, 0.00
2: C1-C2-C3-C4 -67°; C5-C6-S7-N8 -85°; C6-S7-N8-H25 -113°; C1-C2-C13-C14 -158°, 0.10
3: C1-C2-C3-C4 113°; C5-C6-S7-N8 -96°; C6-S7-N8-H25 114°; C1-C2-C13-C14 -143°, 0.12
4: C1-C2-C3-C4 -15°; C5-C6-S7-N8 -94°; C6-S7-N8-H25 114°; C1-C2-C13-C14 74°, 0.73